## Bonds broken and formed (computed, isolated molecules, 298.15 K, bond dissociation enthalpies in kJ/mol, machine-learned potential, ±2 kJ/mol)

OCCCC(Br)CO + Cl → OCCCCl + OCCBr: ΔH 35.7 kJ/mol
  broken: C-C in OCCCC(Br)CO 383.5, Cl-H in Cl 431.1
  formed: C-Cl in OCCCCl 359.0, C-H in OCCBr 419.9